Computed positions (Å), relaxed molecules. Atoms in no particular order

Cl1: at (0.453, 4.243, 4.001)
H2: at (0.853, 3.839, 1.227)
C3: at (-0.056, 0.569, 1.447)
O4: at (-0.320, -1.762, 1.334)
H5: at (-0.295, 0.284, -1.279)
H6: at (-0.351, 1.609, 4.672)
C7: at (0.363, 1.774, 0.879)
C8: at (-0.238, -0.643, 0.633)
C9: at (-0.505, -1.875, -1.445)
C10: at (-0.306, 0.514, 2.820)
C11: at (0.521, 2.908, 1.661)
H12: at (-0.449, -2.494, 0.671)
F13: at (0.598, -1.603, -4.954)
H14: at (-0.622, -0.418, 3.263)
C15: at (-0.335, -0.642, -0.733)
H16: at (-1.358, -1.122, -3.278)
C17: at (0.692, -1.456, -3.629)
H18: at (0.592, 1.829, -0.175)
H19: at (-0.874, -2.833, -3.305)
O20: at (-0.593, -2.973, -0.879)
C21: at (0.256, 2.833, 3.023)
F22: at (1.710, -2.209, -3.212)
F23: at (1.023, -0.177, -3.398)
C24: at (-0.603, -1.840, -2.959)
C25: at (-0.155, 1.645, 3.612)

SMILES: O=C(/C=C(\O)c1ccc(Cl)cc1)CC(F)(F)F

C1: at (0.680, 1.548, 2.643)
H2: at (1.851, 1.029, -1.220)
H3: at (1.313, 2.373, 2.961)
H4: at (-0.034, 1.318, 3.432)
H5: at (0.887, -2.471, -2.655)
H6: at (2.399, -0.598, -1.686)
C7: at (-2.295, 0.818, 1.980)
C8: at (-1.286, 0.694, 0.866)
C9: at (-0.050, -1.149, -0.289)
H10: at (1.962, 0.591, -2.930)
P11: at (-0.039, -0.318, -1.907)
O12: at (-2.298, 0.120, 2.966)
H13: at (-0.545, -1.164, 1.757)
C14: at (0.086, -1.804, -2.979)
H15: at (1.297, 0.679, 2.433)
H16: at (-0.857, -2.347, -2.964)
H17: at (0.432, -2.121, -0.214)
H18: at (-1.750, 0.942, -0.091)
C19: at (-0.593, -0.627, 0.817)
H20: at (0.282, -1.492, -4.004)
C21: at (1.720, 0.219, -1.935)
S22: at (-0.158, 2.111, 1.151)
H23: at (-3.004, 1.654, 1.868)

SMILES: CS[C@H](C=O)/C=C\P(C)C